Calculated positions (Å) and forces (meV/Å, ±9), a distorted molecule. Atoms in the order of the SMILES, hydrogens last

**O=CN(CCCl)Cc1ccc(Cl)cc1**

Energy above the relaxed shape: 3161 meV

25
positions, forces
O 1.516 2.830 1.490 5842 6538 15843
C 1.202 2.505 0.528 -7519 -6598 -17174
N 1.048 1.116 0.217 42 2759 383
C 1.476 0.227 1.213 -730 -2033 -605
C 2.902 0.032 1.209 5386 1996 3280
Cl 3.675 -0.556 -0.217 109 -805 -1385
C 0.502 0.667 -0.982 141 -1343 -2983
C -0.748 -0.174 -0.876 -1330 1156 2767
C -0.870 -1.491 -1.283 -1011 -812 -1104
C -2.019 -2.293 -1.198 -28 7010 3963
C -3.091 -1.614 -0.373 954 -5444 -3454
Cl -4.528 -2.568 -0.231 -475 -89 215
C -3.050 -0.391 0.093 2258 3970 856
C -1.783 0.338 -0.095 -2262 994 160
H 0.704 3.107 -0.389 1210 -556 1468
H 1.233 0.512 2.213 -687 337 564
H 1.067 -0.751 0.959 -581 -63 418
H 3.335 -0.574 2.088 -1223 489 -1290
H 3.498 1.034 1.389 -1546 -1530 -259
H 1.227 0.059 -1.575 -190 326 425
H 0.277 1.503 -1.663 119 117 510
H -0.053 -1.810 -1.856 1092 -961 -707
H -2.005 -3.213 -1.583 -602 -3411 -1159
H -3.916 0.099 0.566 675 -459 -160
H -1.793 1.409 0.298 358 -1585 -572